Bond lengths and angles (calculated, gas phase, atoms numbered as in the SMILES, hydrogens last)

COC(=O)[C@@](O)(Cc1ccco1)OC

bond: length (Å)
C1-O2: 1.435
O2-C3: 1.326
C3=O4: 1.207
C3-C5: 1.541
C5-O6: 1.389
C5-C7: 1.527
C7-C8: 1.484
C8:C9: 1.359
C9:C10: 1.432
C10:C11: 1.354
C11:O12: 1.358
C5-O13: 1.401
O13-C14: 1.418
O12:C8: 1.362
C1-H15: 1.086
C1-H16: 1.087
C1-H17: 1.083
O6-H18: 0.966
C7-H19: 1.089
C7-H20: 1.087
C9-H21: 1.076
C10-H22: 1.075
C11-H23: 1.074
C14-H24: 1.094
C14-H25: 1.089
C14-H26: 1.085

angle: value (degrees)
C1-O2-C3: 114.5
O2-C3-O4: 124.7
O2-C3-C5: 112.5
O4-C3-C5: 122.8
C3-C5-O6: 107.6
C3-C5-C7: 111.3
C3-C5-O13: 110.1
O6-C5-C7: 110.4
O6-C5-O13: 112.0
C7-C5-O13: 105.4
C5-C7-C8: 113.2
C7-C8-C9: 132.5
C7-C8-O12: 117.5
C9-C8-O12: 109.9

COC(=O)C[C@@](O)(C=O)OC

bond: length (Å)
C1-O2: 1.435
O2-C3: 1.334
C3=O4: 1.208
C3-C5: 1.502
C5-C6: 1.515
C6-O7: 1.385
C6-C8: 1.532
C8=O9: 1.206
C6-O10: 1.414
O10-C11: 1.423
C1-H12: 1.086
C1-H13: 1.083
C1-H14: 1.086
C5-H15: 1.086
C5-H16: 1.091
O7-H17: 0.968
C8-H18: 1.098
C11-H19: 1.092
C11-H20: 1.085
C11-H21: 1.088

angle: value (degrees)
C1-O2-C3: 114.5
O2-C3-O4: 123.9
O2-C3-C5: 112.5
O4-C3-C5: 123.6
C3-C5-C6: 110.9
C5-C6-O7: 109.8
C5-C6-C8: 113.6
C5-C6-O10: 104.8
O7-C6-C8: 109.1
O7-C6-O10: 113.1
C8-C6-O10: 106.4
C6-C8-O9: 120.8
C6-O10-C11: 114.7

COC(=O)C[C@@](O)(CN)OC

bond: length (Å)
C1-O2: 1.435
O2-C3: 1.333
C3=O4: 1.213
C3-C5: 1.502
C5-C6: 1.539
C6-O7: 1.398
C6-C8: 1.528
C8-N9: 1.448
C6-O10: 1.413
O10-C11: 1.413
C1-H12: 1.086
C1-H13: 1.087
C1-H14: 1.083
C5-H15: 1.092
C5-H16: 1.087
O7-H17: 0.968
C8-H18: 1.090
C8-H19: 1.090
N9-H20: 1.012
N9-H21: 1.012
C11-H22: 1.086
C11-H23: 1.090
C11-H24: 1.094

angle: value (degrees)
C1-O2-C3: 114.7
O2-C3-O4: 122.9
O2-C3-C5: 112.5
O4-C3-C5: 124.5
C3-C5-C6: 114.9
C5-C6-O7: 111.9
C5-C6-C8: 109.4
C5-C6-O10: 111.2
O7-C6-C8: 107.6
O7-C6-O10: 111.9
C8-C6-O10: 104.6
C6-C8-N9: 114.5
C6-O10-C11: 116.3

COC(=O)C[C@@](O)(OC)c1ccco1

bond: length (Å)
C1-O2: 1.435
O2-C3: 1.331
C3=O4: 1.212
C3-C5: 1.504
C5-C6: 1.530
C6-O7: 1.395
C6-O8: 1.410
O8-C9: 1.420
C6-C10: 1.498
C10:C11: 1.355
C11:C12: 1.433
C12:C13: 1.354
C13:O14: 1.361
O14:C10: 1.361
C1-H15: 1.083
C1-H16: 1.086
C1-H17: 1.086
C5-H18: 1.090
C5-H19: 1.086
O7-H20: 0.970
C9-H21: 1.089
C9-H22: 1.085
C9-H23: 1.092
C11-H24: 1.074
C12-H25: 1.075
C13-H26: 1.074

angle: value (degrees)
C1-O2-C3: 114.7
O2-C3-O4: 123.2
O2-C3-C5: 112.4
O4-C3-C5: 124.3
C3-C5-C6: 110.8
C5-C6-O7: 112.2
C5-C6-O8: 104.0
C5-C6-C10: 110.9
O7-C6-O8: 112.4
O7-C6-C10: 105.8
O8-C6-C10: 111.7
C6-O8-C9: 114.2
C6-C10-C11: 132.9
C6-C10-O14: 116.4

CO[C@@](C)(O)Br

bond: length (Å)
C1-O2: 1.421
O2-C3: 1.369
C3-C4: 1.506
C3-O5: 1.358
C3-Br6: 2.056
C1-H7: 1.084
C1-H8: 1.090
C1-H9: 1.089
C4-H10: 1.090
C4-H11: 1.085
C4-H12: 1.085
O5-H13: 0.963

angle: value (degrees)
C1-O2-C3: 117.0
O2-C3-C4: 116.5
O2-C3-O5: 108.3
O2-C3-Br6: 107.7
C4-C3-O5: 109.5
C4-C3-Br6: 106.6
O5-C3-Br6: 108.0

CO[C@@](C)(O)C(C)(C)C

bond: length (Å)
C1-O2: 1.416
O2-C3: 1.414
C3-C4: 1.518
C3-O5: 1.414
C3-C6: 1.552
C6-C7: 1.529
C6-C8: 1.529
C6-C9: 1.532
C1-H10: 1.091
C1-H11: 1.090
C1-H12: 1.086
C4-H13: 1.087
C4-H14: 1.086
C4-H15: 1.087
O5-H16: 0.961
C7-H17: 1.089
C7-H18: 1.090
C7-H19: 1.089
C8-H20: 1.088
C8-H21: 1.091
C8-H22: 1.090
C9-H23: 1.088
C9-H24: 1.090
C9-H25: 1.092

angle: value (degrees)
C1-O2-C3: 115.8
O2-C3-C4: 112.0
O2-C3-O5: 109.8
O2-C3-C6: 105.0
C4-C3-O5: 104.8
C4-C3-C6: 114.0
O5-C3-C6: 111.2
C3-C6-C7: 110.4
C3-C6-C8: 110.5
C3-C6-C9: 109.5
C7-C6-C8: 109.3
C7-C6-C9: 108.6
C8-C6-C9: 108.5